Conformers (computed, gas phase, atoms numbered as in the SMILES, hydrogens last, from a machine-learned potential, ±0.1 kcal/mol):

C#C[C@@H]1[C@@H]([N+](=O)[O-])CS[C@]2(Br)NC[C@H](C)[C@]12C

conformer	shape	energy above the lowest (kcal/mol)
1	C3-C4-N5-O6 -129°; C2 on C3 equatorial; N5 on C4 equatorial; Br11 on C10 axial; N12 on C10 equatorial; C14 on C16 axial; C17 on C16 equatorial	0.00
2	C3-C4-N5-O6 64°	1.08
3	C3-C4-N5-O6 150°	4.70

C#C[C@@H]1[C@H]2CC[C@@H](OC)[C@@H]2N(COc2cccnc2)[C@@H]1O

conformer	shape	energy above the lowest (kcal/mol)
1	C6-C7-O8-C9 -72°; C10-N11-C12-O13 65°; N11-C12-O13-C14 -177°; C12-O13-C14-C15 -3°; N11-C20-O21-H41 -171°	0.00
2	C6-C7-O8-C9 -72°; C10-N11-C12-O13 66°; N11-C12-O13-C14 -179°; C12-O13-C14-C15 1°; N11-C20-O21-H41 -171°	0.01
3	C6-C7-O8-C9 -72°; C10-N11-C12-O13 63°; N11-C12-O13-C14 -99°; C12-O13-C14-C15 136°; N11-C20-O21-H41 -54°	0.94